Electron affinities of radicals (calculated, isolated molecules, 298.15 K, from a machine-learned potential, ±0.7 kcal/mol):

radical	anion	electron affinity (kcal/mol)
[CH2]C(=O)Oc1ccc2cc(CC)oc2c1	[CH2-]C(=O)Oc1ccc2cc(CC)oc2c1	50.1
CCCOC(=O)[C](N)C1CC1	CCCOC(=O)[C-](N)C1CC1	22.3
CCCOC(=O)C([NH])C1CC1	CCCOC(=O)C([NH-])C1CC1	29.7
[O]Nc1c(CC2CCc3n[nH]nc3O2)ccc2c1CCCC2	[O-]Nc1c(CC2CCc3n[nH]nc3O2)ccc2c1CCCC2	31.1
O[N]c1c(CC2CCc3n[nH]nc3O2)ccc2c1CCCC2	O[N-]c1c(CC2CCc3n[nH]nc3O2)ccc2c1CCCC2	38.8
ONc1c(CC2CCC3=N[N]N=C3O2)ccc2c1CCCC2	ONc1c(CC2CCc3n[n-]nc3O2)ccc2c1CCCC2	72.5